Geometry and vibrations, calculated (isolated molecules, Å, at the energy minimum):

CCN(C(N)=O)C(=O)O, C4H8N2O3

17
C4H8N2O3
H -0.13 1.27 1.57
C 0.91 -1.10 -0.44
O 1.47 -1.34 -1.49
C 0.36 1.26 -0.86
H 1.39 0.31 -2.36
H -2.24 0.51 0.53
H 0.89 1.97 -2.65
H 1.13 -2.85 0.11
H -1.85 -1.17 0.92
H 0.29 -0.40 1.98
N 0.99 1.18 -2.05
C -1.72 -0.13 1.23
O -0.22 2.25 -0.46
C -0.25 0.23 1.28
N 0.41 0.10 -0.03
O 0.74 -2.06 0.50
H -2.17 -0.01 2.21

Frequencies (harmonic, cm-1): 69, 83, 97, 152, 230, 307, 336, 406, 420, 451, 466, 567, 593, 652, 656, 748, 781, 794, 798, 981, 1031, 1118, 1128, 1166, 1226, 1258, 1352, 1382, 1403, 1423, 1465, 1499, 1507, 1512, 1601, 1772, 1796, 3048, 3114, 3128, 3135, 3174, 3559, 3734, 3800
Zero-point energy: 358 kJ/mol
Entropy at 298.15 K (vibrations below 60 cm^-1 counted as 60): 396.1 J/(mol K)
Rotational constants (GHz): 1.967, 1.756, 0.998

CCO/C=C(/NC)[C@@H]1CCCCN1, C10H20N2O

33
C10H20N2O
H 1.53 -0.35 1.57
H -2.60 3.08 1.14
C 0.64 0.03 -0.21
O -2.11 0.66 0.23
H -2.49 -1.38 0.46
H 0.24 1.01 0.07
H 1.86 2.06 -1.70
C 1.04 0.07 -1.68
H 3.70 0.38 1.12
C -0.43 -1.00 0.04
H -0.35 -4.32 0.29
N -0.00 -2.32 -0.10
H 1.33 -0.94 -1.99
H 4.16 1.43 -1.10
C -3.46 2.42 1.05
H -1.76 -3.43 -0.30
N 1.82 -0.32 0.60
H 2.56 1.67 0.74
C 2.89 0.66 0.45
C 2.19 1.04 -1.91
H -3.90 2.57 0.07
C -1.71 -0.66 0.29
H -2.60 0.82 2.22
C -3.05 0.98 1.24
H -4.19 2.71 1.81
H 0.17 0.36 -2.27
C 3.36 0.70 -0.99
H 0.96 -2.41 0.20
H -3.92 0.32 1.15
C -0.88 -3.37 0.35
H 3.76 -0.28 -1.26
H -1.23 -3.23 1.38
H 2.51 1.02 -2.95

Frequencies (harmonic, cm-1): 38, 48, 59, 87, 101, 131, 206, 211, 242, 244, 254, 266, 305, 350, 366, 432, 445, 451, 533, 580, 614, 655, 694, 789, 816, 817, 823, 865, 874, 911, 922, 945, 957, 1041, 1071, 1074, 1086, 1118, 1148, 1154, 1158, 1160, 1175, 1177, 1190, 1221, 1236, 1280, 1296, 1303, 1316, 1328, 1349, 1366, 1373, 1388, 1393, 1408, 1417, 1436, 1464, 1480, 1488, 1490, 1492, 1493, 1498, 1509, 1512, 1514, 1531, 1535, 1728, 2940, 2972, 2996, 3001, 3019, 3033, 3036, 3045, 3050, 3064, 3076, 3080, 3087, 3098, 3130, 3131, 3135, 3161, 3497, 3566
Zero-point energy: 787 kJ/mol
Entropy at 298.15 K (vibrations below 60 cm^-1 counted as 60): 497.9 J/(mol K)
Rotational constants (GHz): 0.949, 0.483, 0.370

COC(=O)/C(=C\CC(=O)O)C1CC1, C9H12O4

25
C9H12O4
H 1.47 0.36 -1.83
C 0.48 2.20 -1.15
C 1.70 -2.16 -0.90
C 0.68 0.71 -1.17
H 0.85 -3.34 0.79
C -1.08 0.15 0.45
C 0.01 -0.23 -0.48
O 2.44 3.43 -0.52
H 1.80 -3.03 -1.53
C -3.09 -0.51 1.44
H -0.54 2.45 -0.86
H -0.50 -2.28 -0.99
C 1.45 2.85 -0.17
H -2.70 -0.33 2.44
C 0.31 -1.68 -0.59
H 2.48 -1.42 -1.01
H -3.63 0.36 1.10
H -3.72 -1.39 1.42
H 0.29 2.21 1.20
O -2.01 -0.80 0.54
C 1.13 -2.35 0.48
H 0.69 2.61 -2.13
O -1.16 1.19 1.07
H 1.53 -1.71 1.26
O 1.13 2.71 1.12

Frequencies (harmonic, cm-1): 47, 57, 69, 89, 124, 141, 164, 180, 204, 210, 306, 332, 376, 420, 459, 496, 542, 597, 624, 748, 786, 812, 826, 836, 841, 872, 905, 937, 950, 972, 1033, 1047, 1057, 1088, 1106, 1134, 1161, 1185, 1203, 1204, 1221, 1242, 1297, 1303, 1314, 1378, 1421, 1430, 1473, 1483, 1491, 1498, 1507, 1517, 1692, 1732, 1835, 3071, 3082, 3145, 3146, 3155, 3157, 3172, 3175, 3189, 3235, 3248, 3529
Zero-point energy: 534 kJ/mol
Entropy at 298.15 K (vibrations below 60 cm^-1 counted as 60): 480.6 J/(mol K)
Rotational constants (GHz): 0.997, 0.587, 0.421